# Conformers, calculated (gas phase, atoms numbered as in the SMILES, hydrogens last, machine-learned potential, ±0.004 eV)

## CN[C@H]1CCN(C(=O)O)C[C@@H]1F

conformer: shape | energy above the lowest (eV)
- 1: C1-N2-C3-C4 70°; C5-N6-C7-O8 -7°; N6-C7-O9-H22 179° | 0.000
- 2: C1-N2-C3-C4 159°; C5-N6-C7-O8 8°; N6-C7-O9-H22 -179° | 0.049
- 3: C1-N2-C3-C4 159°; C5-N6-C7-O8 -7°; N6-C7-O9-H22 179° | 0.057
- 4: C1-N2-C3-C4 160°; C5-N6-C7-O8 179°; N6-C7-O9-H22 -180° | 0.064
- 5: C1-N2-C3-C4 -65°; C5-N6-C7-O8 -8°; N6-C7-O9-H22 178° | 0.064

## CN[C@H]1CCN([C@H](C)c2ccn[nH]2)CN1

- 1: C1-N2-C3-C4 165°; C5-N6-C7-C8 -172°; N6-C7-C9-C10 -144°; N2 on C3 equatorial; C7 on N6 equatorial | 0.000
- 2: C1-N2-C3-C4 165°; C5-N6-C7-C8 66°; N6-C7-C9-C10 84°; N2 on C3 equatorial; C7 on N6 equatorial | 0.067
- 3: C1-N2-C3-C4 -63°; C5-N6-C7-C8 -171°; N6-C7-C9-C10 -145°; N2 on C3 equatorial; C7 on N6 equatorial | 0.083
- 4: C1-N2-C3-C4 167°; C5-N6-C7-C8 -70°; N6-C7-C9-C10 -39°; N2 on C3 equatorial; C7 on N6 equatorial | 0.118
- 5: C1-N2-C3-C4 66°; C5-N6-C7-C8 52°; N6-C7-C9-C10 154°; N2 on C3 equatorial; C7 on N6 axial | 0.129